Star of single atoms of S, S21, computed

Start (Å):
S (0.08, 7.59, 0.02); S (-0.73, 5.51, 0.01); S (-1.27, 3.46, -0.07); S (-2.03, 1.40, 0.06); S (-2.65, -0.74, 0.01); S (-3.31, -2.76, -0.04); S (-4.05, -4.80, -0.05); S (-1.94, -4.21, -0.02); S (-0.19, -3.01, 0.08); S (1.58, -1.67, -0.08); S (3.19, -0.42, -0.04); S (5.07, 0.73, 0.01); S (6.80, 2.06, -0.05); S (3.28, 2.31, 0.06); S (1.02, 2.26, 0.05); S (-3.26, 2.26, 0.02); S (-5.38, 2.21, 0.02); S (-5.05, 0.86, -0.00); S (1.95, -4.25, -0.01); S (3.70, -5.59, 0.01); S (3.47, -2.77, -0.07)

Relaxed: S10, S6 and S5
Energy released: 847 kcal/mol, ±2%

Heated to 2200 K, 1.5 ps at each temperature: S5, 2 S4 and 4 S2


Wheel of single atoms of H and Li, H13Li13

Start (Å):
Li (3.67, 1.46, -0.12); H (2.91, 2.42, -0.11); H (1.98, 3.50, -0.02); H (0.73, 3.93, -0.05); H (-0.69, 3.76, 0.05); Li (-2.01, 3.47, -0.07); Li (-2.99, 2.46, -0.13); H (-3.79, 1.37, -0.02); H (-4.08, 0.04, -0.03); Li (-3.68, -1.36, -0.09); H (-2.89, -2.51, -0.05); H (-1.99, -3.38, 0.04); H (-0.65, -3.91, -0.00); H (0.69, -3.87, 0.09); Li (2.18, -3.51, 0.05); Li (2.95, -2.49, -0.11); Li (3.67, -1.30, 0.11); H (-2.79, -0.07, -0.01); H (-1.28, 0.02, -0.02); Li (0.09, -0.06, -0.04); Li (1.33, -0.06, 0.02); Li (2.58, -0.07, -0.05); H (-0.01, -2.68, 0.03); Li (-0.08, -1.36, 0.06); Li (0.05, 1.36, -0.05); Li (-0.13, 2.76, 0.00)

Relaxed: H5Li13 and 4 H2
Energy released: 1091 kcal/mol, ±2%

Relaxed positions (Å):
Li (2.46, 1.32, -0.20); H (2.55, 2.43, -1.61); H (4.50, 4.79, -1.81); H (4.22, 5.40, -1.48); H (1.53, 5.05, -0.29); Li (0.05, 4.13, -0.21); Li (-2.07, 2.36, -1.38); H (-2.41, 0.69, -0.81); H (-4.33, 0.20, 1.53); Li (-2.78, -0.66, 0.36); H (-1.02, -0.79, 1.00); H (-2.45, -2.02, 3.34); H (-3.07, -2.35, 3.58); H (-1.05, -7.48, 0.54); Li (1.66, -3.80, 0.34); Li (1.43, -1.33, -1.44); Li (3.48, -1.27, 0.96); H (-4.12, -0.35, 2.00); H (-2.58, -1.95, -0.83); Li (-1.69, -0.72, -1.88); Li (0.77, -1.04, 1.18); Li (0.89, 1.83, -2.16); H (-1.03, -6.96, 0.01); Li (-1.08, -2.53, -0.07); Li (-0.68, 0.85, 0.05); Li (2.58, 4.13, -1.21)

Heated to 2200 K, 1.5 ps at each temperature: HLi4, 2 HLi2, 4 H2, 2 HLi, Li2 and Li